**Heats of reaction (calculated, isolated molecules, 298.15 K, ±0.5 to 1 kcal/mol)**

reaction	type	reaction enthalpy (kcal/mol)
CSCC(N)Cc1ccccc1 + ClCl ⇌ CSCC(N)Cc1cccc(Cl)c1 + Cl	chlorination of the aromatic ring	-29.5
CSCC(N)Cc1ccccc1 + C ⇌ CC(N)Cc1ccccc1 + CSC	exchange of groups with methane	3.7
CSCC(N)Cc1ccccc1 + O[N+](=O)[O-] ⇌ CSCC(N)Cc1ccc([N+](=O)[O-])cc1 + O	nitration of the aromatic ring with nitric acid	-30.5
CSCC(N)Cc1ccccc1 + ClCl ⇌ CSCC(N)Cc1ccccc1Cl + Cl	chlorination of the aromatic ring	-30.2
CC(=O)Nc1nc(Br)c[nH]1 + O[N+](=O)[O-] ⇌ CC(=O)Nc1nc(Br)c([N+](=O)[O-])[nH]1 + O	nitration of the aromatic ring with nitric acid	-25.6
CC(=O)Nc1nc(Br)c[nH]1 + O ⇌ CC(=O)O + Nc1nc(Br)c[nH]1	hydrolysis of the C(=O)-N bond	6.4
CC(=O)Nc1nc(Br)c[nH]1 + Cl ⇌ CC(=O)Nc1nc(Cl)c[nH]1 + Br	exchange of bromine for chlorine	0.9
CC(=O)Nc1nc(Br)c[nH]1 + ClCl ⇌ CC(=O)Nc1nc(Br)c(Cl)[nH]1 + Cl	chlorination of the aromatic ring	-25.0
C=CC(CF)N=C=O + Cl ⇌ CC(Cl)C(CF)N=C=O	addition of hydrogen chloride to the C=C bond	-16.6
C=CC(CF)N=C=O + C=CC=C ⇌ O=C=NC(CF)C1CC=CCC1	Diels-Alder reaction with 1,3-butadiene	-40.3
C=CC(CF)N=C=O + Br ⇌ CC(Br)C(CF)N=C=O	addition of hydrogen bromide to the C=C bond	-19.5
C=CC(CF)N=C=O + Cl ⇌ O=C=NC(CF)CCCl	addition of hydrogen chloride to the C=C bond	-15.9
CC(=O)CC(=N)C(=O)O + O ⇌ CC(O)(O)CC(=N)C(=O)O	hydration of the carbonyl group	-8.2
CC(=O)CC(=N)C(=O)O + C#N ⇌ CC(O)(C#N)CC(=N)C(=O)O	addition of hydrogen cyanide to the carbonyl group	-11.8
CC(=O)CC(=N)C(=O)O + CO ⇌ COC(C)(O)CC(=N)C(=O)O	addition of methanol to the carbonyl group	-9.9
CC(=O)CC(=N)C(=O)O + [H][H] ⇌ CC(=O)CC(N)C(=O)O	hydrogenation of the C=N bond	-24.7
CC(=O)NN1CCC(C(N)=O)C1 + O ⇌ CC(=O)NN1CCC(C(=O)O)C1 + N	hydrolysis of the C(=O)-N bond	2.8
CC(=O)NN1CCC(C(N)=O)C1 + C ⇌ CC(=O)NN1CCC(C)C1 + NC=O	exchange of groups with methane	9.9
CC(=O)NN1CCC(C(N)=O)C1 + ClCl ⇌ CC(=O)NN1CC(Cl)C(C(N)=O)C1 + Cl	chlorination of a saturated carbon	-29.1
CC(=O)NN1CCC(C(N)=O)C1 + ClCl ⇌ CC(=O)NN1CCC(C(N)=O)C1Cl + Cl	chlorination of a saturated carbon	-36.3
CC(=O)CCC(C)C(=O)O + CO ⇌ COC(=O)C(C)CCC(C)=O + O	esterification with methanol	-5.4
CC(=O)CCC(C)C(=O)O + CN ⇌ CNC(=O)C(C)CCC(C)=O + O	condensation of the acid with methylamine	-7.2
CC(=O)CCC(C)C(=O)O + C ⇌ CC=O + CCCC(C)C(=O)O	exchange of groups with methane	10.6
CC(=O)CCC(C)C(=O)O + O ⇌ CC(CCC(C)(O)O)C(=O)O	hydration of the carbonyl group	-4.3
CC(C)(C)C1CCC(Oc2ccccc2)C1=O + NO ⇌ CC(C)(C)C1CCC(Oc2ccccc2)C1=NO + O	oxime formation	-9.4
CC(C)(C)C1CCC(Oc2ccccc2)C1=O + [H][H] ⇌ CC(C)(C)C1CCC(Oc2ccccc2)C1O	hydrogenation of the C=O bond	-15.4
CC(C)(C)C1CCC(Oc2ccccc2)C1=O + C ⇌ CC + CC(C)C1CCC(Oc2ccccc2)C1=O	exchange of groups with methane	4.7
CC(C)(C)C1CCC(Oc2ccccc2)C1=O + O[N+](=O)[O-] ⇌ CC(C)(C)C1CCC(Oc2ccccc2[N+](=O)[O-])C1=O + O	nitration of the aromatic ring with nitric acid	-26.6
BrC1OC1C1CCC1 ⇌ C1=C(C2CCC2)O1 + Br	loss of hydrogen bromide	62.0
BrC1OC1C1CCC1 + [H][H] ⇌ CCCCC1OC1Br	opening of the four-membered ring with hydrogen	-33.7
BrC1OC1C1CCC1 + ClCl ⇌ ClC1CC(C2OC2Br)C1 + Cl	chlorination of a saturated carbon	-31.5
BrC1OC1C1CCC1 + O ⇌ OC(Br)C(O)C1CCC1	opening of the epoxide with water	-26.8
O=Cc1ccc2c(Cl)c[nH]c2c1 + O ⇌ OC(O)c1ccc2c(Cl)c[nH]c2c1	hydration of the carbonyl group	-2.7
O=Cc1ccc2c(Cl)c[nH]c2c1 + C ⇌ C=O + Cc1ccc2c(Cl)c[nH]c2c1	exchange of groups with methane	13.7
O=Cc1ccc2c(Cl)c[nH]c2c1 + C#N ⇌ N#CC(O)c1ccc2c(Cl)c[nH]c2c1	addition of hydrogen cyanide to the carbonyl group	-7.5
O=Cc1ccc2c(Cl)c[nH]c2c1 + CN ⇌ CN=Cc1ccc2c(Cl)c[nH]c2c1 + O	imine formation with methylamine	-4.7
CC=C(C)CC + Br ⇌ CCC(C)C(C)Br	addition of hydrogen bromide to the C=C bond	-16.9
CC=C(C)CC + Br ⇌ CCC(C)(Br)CC	addition of hydrogen bromide to the C=C bond	-18.3
CC=C(C)CC + O ⇌ CCC(C)C(C)O	addition of water to the C=C bond	-8.5
CC=C(C)CC + Cl ⇌ CCC(C)C(C)Cl	addition of hydrogen chloride to the C=C bond	-14.9
CN(C)C1CN(C2CC2)CCO1 + [H][H] ⇌ CCCN1CCOC(N(C)C)C1	opening of the three-membered ring with hydrogen	-34.3
CN(C)C1CN(C2CC2)CCO1 + ClCl ⇌ CN(CCl)C1CN(C2CC2)CCO1 + Cl	chlorination of a saturated carbon	-30.0
CN(C)C1CN(C2CC2)CCO1 + ClCl ⇌ CN(C)C1CN(C2CC2Cl)CCO1 + Cl	chlorination of a saturated carbon	-28.2
CN(C)C1CN(C2CC2)CCO1 + [H][H] ⇌ CC(C)N1CCOC(N(C)C)C1	opening of the three-membered ring with hydrogen	-35.2
CC(=O)ON1CCC(CN)CC1=O + ClCl ⇌ CC(=O)ON1CCC(Cl)(CN)CC1=O + Cl	chlorination of a saturated carbon	-34.0
CC(=O)ON1CCC(CN)CC1=O + C ⇌ CC + NCC1CCN(OC=O)C(=O)C1	exchange of groups with methane	9.5
CC(=O)ON1CCC(CN)CC1=O + C ⇌ CC(=O)ON1CCC(C)CC1=O + CN	exchange of groups with methane	3.3
CC(=O)ON1CCC(CN)CC1=O + ClCl ⇌ CC(=O)ON1CCC(C(N)Cl)CC1=O + Cl	chlorination of a saturated carbon	-36.5